Reaction thermochemistry (computed, gas phase, 298.15 K, machine-learned potential, ±3 kJ/mol):

{"reaction": "c1ccc(Oc2ccc[nH]2)cc1 + chlorine, ClCl = Clc1ccccc1Oc1ccc[nH]1 + hydrogen chloride, Cl", "type": "chlorination of the aromatic ring", "reaction_enthalpy_kj_per_mol": -115}
{"reaction": "c1ccc(Oc2ccc[nH]2)cc1 + chlorine, ClCl = Clc1ccc(Oc2ccccc2)[nH]1 + hydrogen chloride, Cl", "type": "chlorination of the aromatic ring", "reaction_enthalpy_kj_per_mol": -112}
{"reaction": "c1coc(-c2ccc(-c3cccs3)[nH]2)c1 + chlorine, ClCl = Clc1csc(-c2ccc(-c3ccco3)[nH]2)c1 + hydrogen chloride, Cl", "type": "chlorination of the aromatic ring", "reaction_enthalpy_kj_per_mol": -116}
{"reaction": "c1coc(-c2ccc(-c3cccs3)[nH]2)c1 + nitric acid, O[N+](=O)[O-] = O=[N+]([O-])c1ccoc1-c1ccc(-c2cccs2)[nH]1 + water, O", "type": "nitration of the aromatic ring with nitric acid", "reaction_enthalpy_kj_per_mol": -131}
{"reaction": "Brc1cc2cccc(-c3ccccc3)c2[nH]1 + chlorine, ClCl = Clc1ccc(-c2ccccc2)c2[nH]c(Br)cc12 + hydrogen chloride, Cl", "type": "chlorination of the aromatic ring", "reaction_enthalpy_kj_per_mol": -125}
{"reaction": "Brc1cc2cccc(-c3ccccc3)c2[nH]1 + chlorine, ClCl = Clc1ccc2cc(Br)[nH]c2c1-c1ccccc1 + hydrogen chloride, Cl", "type": "chlorination of the aromatic ring", "reaction_enthalpy_kj_per_mol": -118}
{"reaction": "Brc1cc2cccc(Br)c2[nH]1 + hydrogen chloride, Cl = Clc1cccc2cc(Br)[nH]c12 + hydrogen bromide, Br", "type": "exchange of bromine for chlorine", "reaction_enthalpy_kj_per_mol": 6}
{"reaction": "Brc1cc2cccc(Br)c2[nH]1 + nitric acid, O[N+](=O)[O-] = O=[N+]([O-])c1cc(Br)c2[nH]c(Br)cc2c1 + water, O", "type": "nitration of the aromatic ring with nitric acid", "reaction_enthalpy_kj_per_mol": -127}
{"reaction": "Brc1cc2cccc(C3CC3)c2[nH]1 + chlorine, ClCl = ClC1(c2cccc3cc(Br)[nH]c23)CC1 + hydrogen chloride, Cl", "type": "chlorination of a saturated carbon", "reaction_enthalpy_kj_per_mol": -124}
{"reaction": "Brc1cc2cccc(C3CC3)c2[nH]1 + chlorine, ClCl = ClC1CC1c1cccc2cc(Br)[nH]c12 + hydrogen chloride, Cl", "type": "chlorination of a saturated carbon", "reaction_enthalpy_kj_per_mol": -121}
{"reaction": "Brc1cc2ccccc2[nH]1 + hydrogen chloride, Cl = Clc1cc2ccccc2[nH]1 + hydrogen bromide, Br", "type": "exchange of bromine for chlorine", "reaction_enthalpy_kj_per_mol": 4}
{"reaction": "Brc1cc2ccccc2[nH]1 + chlorine, ClCl = Clc1cccc2cc(Br)[nH]c12 + hydrogen chloride, Cl", "type": "chlorination of the aromatic ring", "reaction_enthalpy_kj_per_mol": -126}
{"reaction": "Brc1cccc2cc(-c3ccccc3)[nH]c12 + nitric acid, O[N+](=O)[O-] = O=[N+]([O-])c1ccc(-c2cc3cccc(Br)c3[nH]2)cc1 + water, O", "type": "nitration of the aromatic ring with nitric acid", "reaction_enthalpy_kj_per_mol": -127}
{"reaction": "Brc1cccc2cc(-c3ccccc3)[nH]c12 + hydrogen chloride, Cl = Clc1cccc2cc(-c3ccccc3)[nH]c12 + hydrogen bromide, Br", "type": "exchange of bromine for chlorine", "reaction_enthalpy_kj_per_mol": 7}
{"reaction": "Brc1cccc2cc(C3CC3)[nH]c12 + chlorine, ClCl = ClC1(c2cc3cccc(Br)c3[nH]2)CC1 + hydrogen chloride, Cl", "type": "chlorination of a saturated carbon", "reaction_enthalpy_kj_per_mol": -121}
{"reaction": "Brc1cccc2cc(C3CC3)[nH]c12 + nitric acid, O[N+](=O)[O-] = O=[N+]([O-])c1ccc(Br)c2[nH]c(C3CC3)cc12 + water, O", "type": "nitration of the aromatic ring with nitric acid", "reaction_enthalpy_kj_per_mol": -131}